Molecules in contact (computed, gas phase, best geometry found, against the relaxed molecules far apart, machine-learned potential, ±0.4 kJ/mol)

pair	binding energy (kJ/mol)
CO[C@@H](Br)CO with methyl formate, COC=O	17.8
C#CC=C=CC with chloroform, ClC(Cl)Cl	15.9
CCCS with chloroform, ClC(Cl)Cl	19.2
C[C@@H](Br)C(=O)O with ammonia, N	50.2
N-methylacetamide, CNC(C)=O with isobutane, CC(C)C	14.6
C=NCC#CC with hydrogen cyanide, C#N	32.2

21
CO[C@@H](Br)CO and COC=O, binding energy 17.8 kJ/mol
C 1.4900 -2.6849 -2.5752
O 0.3969 -2.6135 -1.6754
C -0.3052 -1.4504 -1.7419
Br -1.4323 -1.3729 -3.3998
C -1.2437 -1.3387 -0.5594
O -0.5212 -1.1710 0.6374
H 2.0241 -3.5997 -2.3426
H 2.1526 -1.8270 -2.4416
H 1.1334 -2.7126 -3.6055
H 0.3398 -0.5761 -1.8494
H -1.8090 -2.2658 -0.4847
H -1.9379 -0.5160 -0.7363
H -0.2570 -0.2435 0.7009
C 0.2468 3.7860 2.6369
O -0.2882 2.5963 3.2412
C -0.3491 1.5456 2.4397
O 0.0018 1.5334 1.2845
H 1.2517 3.5981 2.2705
H -0.3856 4.1006 1.8117
H 0.2541 4.5298 3.4236
H -0.7619 0.6821 2.9654

17
C#CC=C=CC and ClC(Cl)Cl, binding energy 15.9 kJ/mol
C -1.6916 -0.9594 -1.2190
C -0.8856 -0.3872 -0.5245
C 0.0496 0.2610 0.3387
C 0.8580 1.2159 -0.0698
C 1.6495 2.1778 -0.4575
C 1.2854 3.6347 -0.4184
H -2.4069 -1.4517 -1.8305
H 0.0754 -0.0626 1.3729
H 2.6303 1.9115 -0.8368
H 1.3046 4.0579 -1.4222
H 2.0017 4.1893 0.1869
H 0.2925 3.7750 0.0001
Cl -2.5863 -4.1436 0.3873
C -0.9901 -3.6055 0.8967
Cl 0.1142 -4.9672 1.0384
Cl -1.0868 -2.7178 2.4157
H -0.6138 -2.9283 0.1420

17
CCCS and ClC(Cl)Cl, binding energy 19.2 kJ/mol
C 1.4079 -0.1541 1.0619
C -0.0859 -0.0751 1.3339
C -0.6681 1.3170 1.1380
S -0.5740 1.9603 -0.5609
H 1.6325 0.0721 0.0198
H 1.9558 0.5518 1.6879
H 1.7874 -1.1536 1.2661
H -0.2834 -0.3702 2.3674
H -0.6213 -0.7842 0.7001
H -1.7338 1.3203 1.3618
H -0.1920 2.0381 1.8007
H 0.7406 2.2010 -0.5799
Cl -2.3279 -1.5977 -1.8733
C -0.6410 -1.2894 -2.2736
Cl -0.4273 -1.1210 -4.0108
Cl 0.3945 -2.5633 -1.6335
H -0.3639 -0.3521 -1.8056